**Computed deprotonation enthalpies (isolated molecules, 298.15 K, from a machine-learned potential, ±2 kJ/mol)**

**COC(C)=NCC(N)=O**

| ion formed | atom | deprotonation enthalpy (kJ/mol) |
| --- | --- | --- |
| COC(C)=NCC([NH-])=O | N | 1508 |
| COC(C)=N[CH-]C(N)=O | C | 1530 |

**COC(C)=NCCC#N**

| ion formed | atom | deprotonation enthalpy (kJ/mol) |
| --- | --- | --- |
| COC(C)=NC[CH-]C#N | C | 1548 |

**COC(C)=NCCC(=O)O**

| ion formed | atom | deprotonation enthalpy (kJ/mol) |
| --- | --- | --- |
| COC(C)=NCCC(=O)[O-] | O | 1434 |
| COC(C)=NC[CH-]C(=O)O | C | 1521 |

**COC(C)=NCCN**

| ion formed | atom | deprotonation enthalpy (kJ/mol) |
| --- | --- | --- |
| COC(C)=NCC[NH-] | N | 1652 |